Reaction enthalpies from bond strengths, calculated (gas phase, 298.15 K, bond dissociation enthalpies in kJ/mol, ±2 kJ/mol)

NCn1nccc1N + C → Cn1nccc1N + CN: ΔH 42 kJ/mol
  broken: N-C in NCn1nccc1N 314, C-H in C 438
  formed: N-C in Cn1nccc1N 322, C-H in CN 388